**Enthalpies of isomers, calculated (isolated molecules, 298.15 K, machine-learned potential, ±1.9 kJ/mol)**

C4H3N5O3S:

| isomer | ΔH relative to the lowest isomer listed (kJ/mol) |
| --- | --- |
| O=S(=O)(c1nnc[nH]1)c1nnco1 | 0.0 |
| O=S(=O)(c1nnon1)c1ncc[nH]1 | 105.7 |

C17H25N3O2S:

| isomer | ΔH relative to the lowest isomer listed (kJ/mol) |
| --- | --- |
| C[C@@H]1COC[C@@H](N)[C@]2(S)[C@H](NC(=O)c3ccccc3)CCN[C@@H]12 | 1.6 |
| C[C@@H]1COC[C@@H](N)[C@@]2(S)[C@@H](NC(=O)c3ccccc3)CCN[C@@H]12 | 18.8 |
| C[C@@H]1COC[C@@H](N)[C@@]2(S)[C@H](NC(=O)c3ccccc3)CCN[C@@H]12 | 0.0 |
| C[C@@H]1COC[C@H](N)[C@@]2(S)[C@@H](NC(=O)c3ccccc3)CCN[C@H]12 | 16.3 |